Heats of reaction, calculated (isolated molecules, 298.15 K, machine-learned potential, ±0.03 eV):

reaction: type; reaction enthalpy (eV); ΔG (eV)
C=CC(OCC=Cc1ccnc([N+](=O)[O-])c1)C(F)F + O = C=CC(OCC=Cc1ccncc1)C(F)F + O[N+](=O)[O-]: reverse of the nitration of the aromatic ring with nitric acid; 1.249; 1.197
CCc1cc(C#N)nc(C(=O)O)c1 + CO = CCc1cc(C#N)nc(C(=O)OC)c1 + O: reverse of the hydrolysis of the C(=O)-O bond; -0.109; -0.065
FC(F)(F)OCC(S)Br = FC(F)(F)OC=CS + Br: reverse of the addition of hydrogen bromide to the C=C bond; 0.551; 0.067
Cc1cc([N+](=O)[O-])nnc1S + O = Cc1ccnnc1S + O[N+](=O)[O-]: reverse of the nitration of the aromatic ring with nitric acid; 1.130; 1.074
CCC(Cl)NC=CP(C)C = C=CC(Cl)NC=CP(C)C + [H][H]: reverse of the hydrogenation of the C=C bond; 1.395; 1.025
CC(CCl)Oc1nnsn1 + Cl = CC(C)Oc1nnsn1 + ClCl: reverse of the chlorination of a saturated carbon; 1.140; 1.120
CC + CCc1cnc(B(O)O)c(S(C)(=O)=O)c1C(C)=O = CC(=O)c1c(C(C)C)cnc(B(O)O)c1S(C)(=O)=O + C: reverse of the exchange of groups with methane; -0.151; -0.094
CC1CC(=O)N(S(C)(=O)=O)C1 + CO = CS(=O)(=O)N1CC(CO)CC1=O + C: reverse of the exchange of groups with methane; -0.246; -0.116
CS(=O)(=O)C1NC(C#N)CCC1Cl + Cl = CS(=O)(=O)C1CCCC(C#N)N1 + ClCl: reverse of the chlorination of a saturated carbon; 1.157; 1.117
CC(C)(COCCl)C(=O)O + Cl = COCC(C)(C)C(=O)O + ClCl: reverse of the chlorination of a saturated carbon; 1.404; 1.368
COC(NC(C)=O)NC(=O)c1cccc([N+](=O)[O-])c1 + O = COC(NC(C)=O)NC(=O)c1ccccc1 + O[N+](=O)[O-]: reverse of the nitration of the aromatic ring with nitric acid; 1.278; 1.208
CP(C)C(N)C(O)(CO)S(N)(=O)=O = CP(C)C(N)C1(S(N)(=O)=O)CO1 + O: reverse of the opening of the epoxide with water; 1.079; 0.595